# Computed vibrations (isolated molecules, harmonic)

## CC(=O)OCNC(=O)[C@@H](CO)CN(C)C, C9H18N2O4

Frequencies (harmonic, cm-1): 22, 32, 48, 52, 62, 78, 106, 117, 142, 144, 216, 222, 251, 261, 282, 308, 339, 363, 406, 420, 453, 471, 520, 541, 583, 613, 659, 712, 768, 826, 837, 880, 886, 923, 946, 991, 1034, 1052, 1061, 1071, 1074, 1098, 1112, 1127, 1141, 1174, 1183, 1206, 1235, 1263, 1287, 1302, 1309, 1314, 1346, 1379, 1400, 1408, 1416, 1433, 1442, 1446, 1474, 1481, 1487, 1490, 1495, 1497, 1505, 1509, 1511, 1519, 1592, 1729, 1791, 2949, 2960, 2964, 3033, 3052, 3067, 3084, 3091, 3092, 3102, 3108, 3130, 3134, 3142, 3182, 3190, 3391, 3787
Zero-point energy: 744 kJ/mol
Entropy at 298.15 K (vibrations below 60 cm^-1 counted as 60): 560.2 J/(mol K)
Rotational constants (GHz): 0.753, 0.386, 0.290

## CC(=O)OCNC(=O)[C@@H](S)CC(C)(C)C, C10H19NO3S

Frequencies (harmonic, cm-1): 23, 46, 52, 70, 74, 87, 115, 128, 153, 176, 196, 237, 245, 248, 266, 289, 302, 329, 342, 347, 387, 404, 412, 466, 492, 532, 555, 613, 633, 705, 733, 756, 822, 853, 871, 882, 936, 951, 955, 964, 974, 992, 1039, 1051, 1064, 1075, 1098, 1131, 1162, 1189, 1220, 1259, 1268, 1291, 1298, 1312, 1344, 1368, 1377, 1403, 1406, 1409, 1434, 1445, 1480, 1481, 1485, 1487, 1488, 1494, 1497, 1515, 1521, 1531, 1557, 1748, 1790, 2698, 3015, 3021, 3022, 3027, 3061, 3066, 3090, 3096, 3100, 3106, 3113, 3114, 3122, 3132, 3141, 3182, 3191, 3632
Zero-point energy: 755 kJ/mol
Entropy at 298.15 K (vibrations below 60 cm^-1 counted as 60): 571.1 J/(mol K)
Rotational constants (GHz): 0.607, 0.398, 0.310